Electron affinities of radicals (computed, isolated molecules, 298.15 K, ±2 kJ/mol)

radical	anion	electron affinity (kJ/mol)
CN(C)CNC(=O)[C](N)O	CN(C)CNC(=O)[C-](N)O	94
CN(C)CNC(=O)[C](N)N(C)C	CN(C)CNC(=O)[C-](N)N(C)C	97
CN(C)CNC(=O)[C](N)S	CN(C)CNC(=O)[C-](N)S	136
CNC(=O)[C](N)B(O)O	CNC(=O)[C-](N)B(O)O	145
CN(C)CNC(=O)[C](N)c1cccs1	CN(C)CNC(=O)[C-](N)c1cccs1	148
CN(C)CNC(=O)C([NH])N(C)C	CN(C)CNC(=O)C([NH-])N(C)C	166
CN(C)CNC(=O)C([NH])O	CN(C)CNC(=O)C([NH-])O	168
CNC(=O)C([NH])B(O)O	CNC(=O)C([NH-])B(O)O	185
CNC(=O)[C](N)C(=O)O	CNC(=O)[C-](N)C(=O)O	192
CN(C)CNC(=O)C([NH])c1cccs1	CN(C)CNC(=O)C([NH-])c1cccs1	196
CN(C)CNC(=O)C(N)[O]	CN(C)CNC(=O)C(N)[O-]	264
CN(C)CNC(=O)C(N)[S]	CN(C)CNC(=O)C(N)[S-]	265
CN(C)C[N]C(=O)C(N)N(C)C	CN(C)C[N-]C(=O)C(N)N(C)C	296
CN(C)C[N]C(=O)C(N)c1cccs1	CN(C)C[N-]C(=O)C(N)c1cccs1	301
CN(C)C[N]C(=O)C(N)S	CN(C)C[N-]C(=O)C(N)S	309
CN(C)C[N]C(=O)C(N)O	CN(C)C[N-]C(=O)C(N)O	309
C[N]C(=O)C(N)B(O)O	C[N-]C(=O)C(N)B(O)O	319
CNC(=O)C(N)B([O])O	CNC(=O)C(N)B([O-])O	385
CNC(=O)C(N)C([O])=O	CNC(=O)C(N)C(=O)[O-]	405